# Torsional profiles, computed (gas phase, the rest relaxed at each angle, atoms numbered as in the SMILES, hydrogens last, machine-learned potential, ±0.004 eV)

## N=Cc1cccs1

N1-C2-C3-C4 angle (degrees),torsional energy (eV)
-150,0.041
-120,0.152
-90,0.227
-60,0.154
-30,0.068
0,0.043
30,0.068
60,0.154
90,0.227
120,0.152
150,0.041
180,0.000

## O[C@@H](Cl)[C@@H]1CO1

O1-C2-C4-C5 angle (degrees),torsional energy (eV)
-150,0.258
-120,0.177
-90,0.151
-60,0.258
-30,0.351
0,0.148
30,0.000
60,0.072
90,0.223
120,0.165
150,0.110
180,0.200

## O=C1C[C@@H](C(F)(F)F)C(=O)N1

C3-C4-C5-F6 angle (degrees),torsional energy (eV)
-150,0.083
-120,0.209
-90,0.102
-60,0.000
-30,0.086
0,0.209
30,0.096
60,0.000
90,0.089
120,0.209
150,0.100
180,0.000

## NC(=O)[C@@H]1CSCS1

N1-C2-C4-C5 angle (degrees),torsional energy (eV)
-150,0.066
-120,0.108
-90,0.167
-60,0.178
-30,0.212
0,0.195
30,0.155
60,0.060
90,0.001
120,0.013
150,0.060
180,0.067